Computed reaction enthalpies from bond strengths (isolated molecules, 298.15 K, bond dissociation enthalpies in kJ/mol, machine-learned potential, ±2 kJ/mol):

CCC1=NNCC1 + CCl (chloromethane) -> CCC (propane) + ClC1=NNCC1; broken C-C in CCC1=NNCC1 436, C-Cl in CCl (chloromethane) 350; formed C-C in CCC (propane) 372, C-Cl in ClC1=NNCC1 402; ΔH 786 - 774 = 12 kJ/mol